Vibrations, computed (gas phase, harmonic):

C=CN(C)[C@]1(O)CS[C@@H](SC)S1, C7H13NOS3:

Harmonic vibrations (cm^-1): 29, 55, 85, 102, 139, 142, 177, 201, 234, 246, 260, 292, 323, 335, 376, 393, 406, 425, 441, 479, 617, 633, 656, 716, 734, 777, 789, 800, 840, 876, 915, 983, 985, 992, 1006, 1039, 1075, 1082, 1155, 1166, 1212, 1242, 1254, 1281, 1316, 1350, 1353, 1370, 1438, 1464, 1464, 1472, 1490, 1510, 1524, 1675, 2994, 3049, 3062, 3087, 3100, 3125, 3145, 3152, 3177, 3183, 3208, 3268, 3806
Zero-point energy: 518.9 kJ/mol
Entropy at 298.15 K (vibrations below 60 cm^-1 counted as 60): 496.2 J/(mol K)
Rotational constants (GHz): 1.319, 0.392, 0.384

C=CN(C)/C=C(/c1cnc(C(C)(C)CC(F)(F)F)cn1)S(N)(=O)=O, C14H19F3N4O2S:

Harmonic vibrations (cm^-1): 17, 20, 34, 52, 56, 64, 75, 88, 117, 151, 161, 167, 186, 223, 230, 235, 254, 266, 268, 285, 294, 301, 306, 324, 345, 354, 371, 378, 404, 407, 418, 447, 472, 489, 494, 536, 543, 549, 570, 581, 603, 616, 623, 656, 687, 693, 726, 780, 815, 845, 854, 856, 877, 880, 931, 941, 956, 962, 979, 985, 988, 995, 1030, 1035, 1052, 1083, 1103, 1136, 1144, 1155, 1174, 1180, 1193, 1222, 1251, 1264, 1293, 1298, 1316, 1330, 1340, 1348, 1359, 1397, 1399, 1403, 1404, 1424, 1432, 1460, 1474, 1477, 1495, 1499, 1503, 1511, 1518, 1522, 1529, 1559, 1594, 1618, 1663, 1694, 3034, 3042, 3052, 3070, 3111, 3116, 3128, 3130, 3131, 3135, 3151, 3166, 3174, 3180, 3193, 3199, 3275, 3540, 3659
Zero-point energy: 880.1 kJ/mol
Entropy at 298.15 K (vibrations below 60 cm^-1 counted as 60): 681.3 J/(mol K)
Rotational constants (GHz): 0.439, 0.105, 0.095

C=CN(C)C[C@H]1CO[C@H]2N[C@H]2SC1, C9H16N2OS:

Harmonic vibrations (cm^-1): 38, 40, 65, 127, 157, 208, 211, 228, 276, 290, 313, 322, 352, 388, 408, 495, 530, 557, 598, 628, 693, 704, 713, 804, 811, 836, 855, 871, 909, 924, 938, 975, 996, 1025, 1047, 1080, 1092, 1107, 1146, 1148, 1165, 1169, 1204, 1229, 1243, 1271, 1286, 1292, 1314, 1324, 1334, 1359, 1376, 1396, 1414, 1423, 1444, 1446, 1460, 1475, 1496, 1501, 1515, 1524, 1681, 2967, 2980, 3030, 3056, 3070, 3078, 3087, 3109, 3127, 3139, 3143, 3168, 3173, 3179, 3267, 3539
Zero-point energy: 654.1 kJ/mol
Entropy at 298.15 K (vibrations below 60 cm^-1 counted as 60): 473.5 J/(mol K)
Rotational constants (GHz): 1.590, 0.380, 0.336

C=CN(C)C[C@H]1CO[C@@H]2N[C@@H]2SC1, C9H16N2OS:

Harmonic vibrations (cm^-1): 43, 61, 79, 112, 151, 174, 231, 252, 279, 302, 310, 320, 368, 403, 427, 455, 508, 552, 612, 627, 683, 700, 714, 795, 807, 809, 841, 872, 927, 934, 953, 977, 994, 1031, 1056, 1080, 1096, 1112, 1128, 1147, 1157, 1170, 1217, 1231, 1240, 1262, 1294, 1299, 1320, 1334, 1348, 1358, 1367, 1402, 1412, 1419, 1437, 1446, 1466, 1478, 1492, 1496, 1505, 1528, 1679, 2977, 3020, 3023, 3040, 3064, 3074, 3081, 3109, 3117, 3124, 3125, 3145, 3165, 3177, 3267, 3535
Zero-point energy: 653.9 kJ/mol
Entropy at 298.15 K (vibrations below 60 cm^-1 counted as 60): 472.5 J/(mol K)
Rotational constants (GHz): 1.385, 0.411, 0.378